# Calculated geometry (isolated molecules, Å, at the energy minimum)

19
C6H11FSi
H -0.71 -0.75 -1.09
F 1.77 -2.10 1.70
H -2.24 -0.83 -0.10
Si -0.40 2.06 -1.68
H -0.14 3.41 -2.21
H 1.81 2.23 -0.42
H -1.14 0.45 1.73
C -0.39 -1.46 0.98
H 1.39 -1.57 -0.20
C 0.90 -2.10 0.61
C 0.87 1.69 -0.36
H -1.77 2.01 -1.15
C -1.16 -0.76 -0.11
H -0.96 -1.97 1.73
H -0.30 1.10 -2.81
C 0.71 0.88 0.69
C -0.49 0.05 0.97
H 1.51 0.80 1.42
H 0.76 -3.14 0.32

Structure: FC[C@@H]1C[C@@H]1/C=C\[SiH3]

19
C6H11FSi
H -1.18 2.14 -1.34
H -1.11 1.40 1.02
H -0.96 -4.24 -0.66
H -0.66 0.48 -1.89
C 0.63 1.36 -0.32
H 1.74 3.18 -0.61
H 1.43 0.66 -0.53
C -0.62 1.24 -1.12
C -0.14 -1.67 -0.14
H 1.10 -4.04 0.52
F 1.74 2.66 1.32
H -1.12 -0.94 1.56
C 1.06 2.72 0.11
H 0.34 -1.41 -1.08
Si -0.24 -3.45 0.36
H 0.20 3.37 0.25
H -0.96 -3.53 1.64
C -0.64 -0.69 0.62
C -0.60 0.76 0.31

Structure: FC[C@@H]1C[C@H]1/C=C/[SiH3]

19
C6H11FSi
H 1.45 -1.52 -2.50
C -0.64 0.13 -0.28
H -0.77 -1.51 -1.71
C 0.11 0.48 0.97
C -2.35 0.08 1.64
C -0.07 -0.78 -1.31
H -2.51 1.12 1.36
C -1.08 -0.43 1.04
H 3.28 0.00 -0.10
H -3.21 -0.52 1.33
F -2.29 0.03 3.03
H -0.88 -1.48 1.20
H 0.00 1.47 1.37
H 3.47 0.52 -2.42
C 1.19 -0.77 -1.75
H -1.28 0.92 -0.68
H 1.08 0.02 1.13
H 1.98 1.79 -1.03
Si 2.53 0.44 -1.29

Structure: FC[C@@H]1C[C@H]1/C=C\[SiH3]